Electron affinities of radicals, computed (isolated molecules, 298.15 K, from a machine-learned potential, ±2 kJ/mol)

radical: anion; electron affinity (kJ/mol)
- CC(C)([CH]C#N)C1CC1: CC(C)([CH-]C#N)C1CC1; 157.1